Conformers (computed, gas phase, atoms numbered as in the SMILES, hydrogens last, machine-learned potential, ±0.1 kcal/mol)

**CC(=O)C(=O)Cc1ccc(Cl)cc1**

conformer  shape                                               relative energy (kcal/mol)
1          C1-C2-C4-O5 11°; C2-C4-C6-C7 78°; C4-C6-C7-C8 -98°  0.00
2          C1-C2-C4-O5 8°; C2-C4-C6-C7 81°; C4-C6-C7-C8 81°    0.01
3          C1-C2-C4-O5 0°; C2-C4-C6-C7 -180°; C4-C6-C7-C8 89°  1.20

**CC(=O)C(=O)Cc1ccc([N+](=O)[O-])cc1**

conformer  shape                                                                   relative energy (kcal/mol)
1          C1-C2-C4-O5 -7°; C2-C4-C6-C7 -79°; C4-C6-C7-C8 100°; C9-C10-N11-O12 0°  0.00
2          C1-C2-C4-O5 0°; C2-C4-C6-C7 180°; C4-C6-C7-C8 -89°; C9-C10-N11-O12 0°   0.93

**CC(=O)CC(=O)C(=O)CB(O)O**

conformer  shape                                                                                                                          relative energy (kcal/mol)
1          C1-C2-C4-C5 171°; C2-C4-C5-O6 120°; C4-C5-C7-O8 -25°; C5-C7-C9-B10 155°; C7-C9-B10-O11 -165°; hydrogen bond O12-H···O8 1.94 Å  0.00
2          C1-C2-C4-C5 -149°; C2-C4-C5-O6 -114°; C4-C5-C7-O8 -3°; C5-C7-C9-B10 71°; C7-C9-B10-O11 118°; hydrogen bond O12-H···O6 1.97 Å   0.31
3          C1-C2-C4-C5 155°; C2-C4-C5-O6 120°; C4-C5-C7-O8 -13°; C5-C7-C9-B10 61°; C7-C9-B10-O11 38°                                      2.15

**CC(=O)CC(=O)C(=O)CC(F)(F)F**

conformer  shape                                                                                          relative energy (kcal/mol)
1          C1-C2-C4-C5 -178°; C2-C4-C5-O6 -115°; C4-C5-C7-O8 31°; C5-C7-C9-C10 -173°; C7-C9-C10-F11 180°  0.00
2          C1-C2-C4-C5 -166°; C2-C4-C5-O6 -114°; C4-C5-C7-O8 10°; C5-C7-C9-C10 -100°; C7-C9-C10-F11 175°  0.77
3          C1-C2-C4-C5 162°; C2-C4-C5-O6 114°; C4-C5-C7-O8 -6°; C5-C7-C9-C10 98°; C7-C9-C10-F11 -56°      0.79
4          C1-C2-C4-C5 -173°; C2-C4-C5-O6 -120°; C4-C5-C7-O8 22°; C5-C7-C9-C10 84°; C7-C9-C10-F11 -63°    1.13

**CC(=O)CC(=O)C(=O)CC=O**

conformer  shape                                                                                           relative energy (kcal/mol)
1          C1-C2-C4-C5 162°; C2-C4-C5-O6 113°; C4-C5-C7-O8 -3°; C5-C7-C9-C10 73°; C7-C9-C10-O11 10°        0.00
2          C1-C2-C4-C5 173°; C2-C4-C5-O6 114°; C4-C5-C7-O8 -25°; C5-C7-C9-C10 -65°; C7-C9-C10-O11 -127°    0.50
3          C1-C2-C4-C5 -176°; C2-C4-C5-O6 -115°; C4-C5-C7-O8 26°; C5-C7-C9-C10 -179°; C7-C9-C10-O11 130°   0.61
4          C1-C2-C4-C5 -173°; C2-C4-C5-O6 -118°; C4-C5-C7-O8 28°; C5-C7-C9-C10 -167°; C7-C9-C10-O11 -132°  0.78

19
CC(=O)CC(=O)C(=O)CC=O conformer 1, 0.00 kcal/mol
C 2.960 1.452 -0.330
C 1.805 0.572 -0.711
O 1.266 0.623 -1.793
C 1.332 -0.422 0.338
C -0.057 -0.888 0.002
O -0.342 -2.014 -0.327
C -1.148 0.184 0.084
O -0.872 1.299 0.456
C -2.535 -0.264 -0.288
C -3.111 -1.150 0.790
O -2.596 -1.300 1.869
H 3.765 0.858 0.103
H 2.625 2.155 0.433
H 3.316 1.996 -1.199
H 2.002 -1.282 0.341
H 1.350 0.044 1.324
H -2.523 -0.820 -1.226
H -3.177 0.610 -0.405
H -4.059 -1.652 0.538

19
CC(=O)CC(=O)C(=O)CC=O conformer 2, 0.50 kcal/mol
C -0.658 1.756 2.443
C -0.508 1.065 1.121
O -1.345 0.312 0.670
C 0.763 1.341 0.335
C 0.784 0.425 -0.858
O 0.711 0.794 -2.006
C 0.905 -1.069 -0.535
O 1.410 -1.404 0.511
C 0.409 -2.027 -1.581
C -1.091 -1.920 -1.793
O -1.818 -2.878 -1.743
H -0.526 2.831 2.324
H -1.634 1.541 2.866
H 0.123 1.406 3.118
H 1.628 1.160 0.973
H 0.778 2.378 0.001
H 0.667 -3.044 -1.299
H 0.879 -1.754 -2.530
H -1.478 -0.915 -2.017

19
CC(=O)CC(=O)C(=O)CC=O conformer 3, 0.61 kcal/mol
C -2.128 -1.138 -2.155
C -1.454 -0.562 -0.944
O -1.302 -1.186 0.084
C -0.954 0.867 -1.051
C -0.237 1.228 0.223
O -0.608 2.079 0.994
C 1.045 0.438 0.503
O 1.664 -0.033 -0.424
C 1.464 0.338 1.943
C 2.749 -0.431 2.107
O 3.686 -0.017 2.742
H -2.895 -0.457 -2.523
H -2.563 -2.103 -1.914
H -1.390 -1.257 -2.949
H -0.279 0.946 -1.905
H -1.791 1.547 -1.201
H 0.659 -0.178 2.476
H 1.548 1.333 2.378
H 2.785 -1.415 1.615

19
CC(=O)CC(=O)C(=O)CC=O conformer 4, 0.78 kcal/mol
C -2.671 -1.791 -0.368
C -1.513 -1.035 0.213
O -0.547 -1.580 0.701
C -1.587 0.481 0.167
C -0.275 1.050 0.637
O -0.144 1.748 1.613
C 0.939 0.713 -0.235
O 0.776 0.500 -1.415
C 2.277 0.709 0.448
C 3.415 0.679 -0.537
O 4.351 -0.074 -0.443
H -3.611 -1.415 0.034
H -2.691 -1.631 -1.446
H -2.566 -2.850 -0.157
H -1.794 0.800 -0.856
H -2.388 0.836 0.814
H 2.329 -0.153 1.115
H 2.346 1.603 1.073
H 3.355 1.410 -1.359

**CC(=O)CC(=O)C(=O)CCC#N**

conformer  shape                                                                                        relative energy (kcal/mol)
1          C1-C2-C4-C5 179°; C2-C4-C5-O6 117°; C4-C5-C7-O8 -31°; C5-C7-C9-C10 177°; C7-C9-C10-C11 179°  0.00
2          C1-C2-C4-C5 175°; C2-C4-C5-O6 115°; C4-C5-C7-O8 -23°; C5-C7-C9-C10 173°; C7-C9-C10-C11 -70°  0.24
3          C1-C2-C4-C5 -171°; C2-C4-C5-O6 -117°; C4-C5-C7-O8 24°; C5-C7-C9-C10 66°; C7-C9-C10-C11 178°  0.81
4          C1-C2-C4-C5 174°; C2-C4-C5-O6 116°; C4-C5-C7-O8 -34°; C5-C7-C9-C10 -180°; C7-C9-C10-C11 69°  0.89
5          C1-C2-C4-C5 168°; C2-C4-C5-O6 112°; C4-C5-C7-O8 -26°; C5-C7-C9-C10 -76°; C7-C9-C10-C11 -67°  1.51